# Bond dissociation enthalpies, computed (gas phase, 298.15 K, ±0.02 eV)

## O=CC(O)C(O)CCO

bond: radicals formed; bond dissociation enthalpy (eV)
O-H: [O]C(C=O)C(O)CCO + hydrogen atom, [H]; 4.740
O-H: [O]C(CCO)C(O)C=O + hydrogen atom, [H]; 4.688
O-H: [O]CCC(O)C(O)C=O + hydrogen atom, [H]; 4.574
C-H: O=CC(O)C(O)[CH]CO + hydrogen atom, [H]; 4.276
C-O: O=CC(O)[CH]CCO + hydroxyl radical, [OH]; 4.201
C-O: [CH2]CC(O)C(O)C=O + hydroxyl radical, [OH]; 4.156
C-H: O=CC(O)C(O)C[CH]O + hydrogen atom, [H]; 4.128
C-H: O=CC(O)[C](O)CCO + hydrogen atom, [H]; 4.032
C-H: O=[C]C(O)C(O)CCO + hydrogen atom, [H]; 3.971
C-O: O=C[CH]C(O)CCO + hydroxyl radical, [OH]; 3.840
C-C: [CH2]C(O)C(O)C=O + [CH2]O; 3.832
C-C: O=CC(O)[CH]O + [CH2]CO; 3.809
C-C: formyl radical, [CH]=O + O[CH]C(O)CCO; 3.456
C-H: O=C[C](O)C(O)CCO + hydrogen atom, [H]; 3.434
C-C: O=C[CH]O + O[CH]CCO; 2.926

## O=CC(O)C(O)CCl

O-H: [O]C(CCl)C(O)C=O + hydrogen atom, [H]; 4.771
O-H: [O]C(C=O)C(O)CCl + hydrogen atom, [H]; 4.762
C-H: O=CC(O)C(O)[CH]Cl + hydrogen atom, [H]; 4.321
C-O: O=CC(O)[CH]CCl + hydroxyl radical, [OH]; 4.176
C-H: O=CC(O)[C](O)CCl + hydrogen atom, [H]; 4.067
C-H: O=[C]C(O)C(O)CCl + hydrogen atom, [H]; 4.006
C-O: O=C[CH]C(O)CCl + hydroxyl radical, [OH]; 3.880
C-C: O=CC(O)[CH]O + [CH2]Cl; 3.700
C-Cl: [CH2]C(O)C(O)C=O + chlorine atom, [Cl]; 3.695
C-H: O=C[C](O)C(O)CCl + hydrogen atom, [H]; 3.487
C-C: formyl radical, [CH]=O + O[CH]C(O)CCl; 3.480
C-C: O=C[CH]O + O[CH]CCl; 2.921

## O=CC(O)C(O)F

C-F: O=CC(O)[CH]O + fluorine atom, [F]; 5.021
O-H: [O]C(C=O)C(O)F + hydrogen atom, [H]; 4.770
O-H: [O]C(F)C(O)C=O + hydrogen atom, [H]; 4.609
C-O: O=CC(O)[CH]F + hydroxyl radical, [OH]; 4.596
C-H: O=CC(O)[C](O)F + hydrogen atom, [H]; 4.309
C-H: O=[C]C(O)C(O)F + hydrogen atom, [H]; 3.979
C-O: O=C[CH]C(O)F + hydroxyl radical, [OH]; 3.911
C-H: O=C[C](O)C(O)F + hydrogen atom, [H]; 3.567
C-C: formyl radical, [CH]=O + O[CH]C(O)F; 3.475
C-C: O=C[CH]O + O[CH]F; 3.126

## O=CC(O)C(O)O

O-H: [O]C(C=O)C(O)O + hydrogen atom, [H]; 4.730
O-H: [O]C(O)C(O)C=O + hydrogen atom, [H]; 4.599
C-O: O=CC(O)[CH]O + hydroxyl radical, [OH]; 4.228
C-H: O=CC(O)[C](O)O + hydrogen atom, [H]; 4.085
C-H: O=[C]C(O)C(O)O + hydrogen atom, [H]; 3.924
C-O: O=C[CH]C(O)O + hydroxyl radical, [OH]; 3.905
C-H: O=C[C](O)C(O)O + hydrogen atom, [H]; 3.574
C-C: formyl radical, [CH]=O + O[CH]C(O)O; 3.434
C-C: O=C[CH]O + O[CH]O; 3.102

## O=CC(O)C(O)OC(F)(F)F

C-F: O=CC(O)C(O)O[C](F)F + fluorine atom, [F]; 5.523
O-H: [O]C(C=O)C(O)OC(F)(F)F + hydrogen atom, [H]; 4.790
O-H: [O]C(OC(F)(F)F)C(O)C=O + hydrogen atom, [H]; 4.667
C-O: O=CC(O)[CH]OC(F)(F)F + hydroxyl radical, [OH]; 4.431
C-O: [O]C(O)C(O)C=O + F[C](F)F; 4.427
C-O: O=CC(O)[CH]O + [O]C(F)(F)F; 4.269
C-H: O=CC(O)[C](O)OC(F)(F)F + hydrogen atom, [H]; 4.243
C-H: O=[C]C(O)C(O)OC(F)(F)F + hydrogen atom, [H]; 3.985
C-O: O=C[CH]C(O)OC(F)(F)F + hydroxyl radical, [OH]; 3.911
C-H: O=C[C](O)C(O)OC(F)(F)F + hydrogen atom, [H]; 3.582
C-C: formyl radical, [CH]=O + O[CH]C(O)OC(F)(F)F; 3.485
C-C: O=C[CH]O + O[CH]OC(F)(F)F; 3.080

## O=CC(O)C(O)S

O-H: [O]C(C=O)C(O)S + hydrogen atom, [H]; 4.749
O-H: [O]C(S)C(O)C=O + hydrogen atom, [H]; 4.591
C-H: O=CC(O)[C](O)S + hydrogen atom, [H]; 3.999
C-H: O=[C]C(O)C(O)S + hydrogen atom, [H]; 3.980
C-O: O=CC(O)[CH]S + hydroxyl radical, [OH]; 3.902
S-H: O=CC(O)C(O)[S] + hydrogen atom, [H]; 3.841
C-O: O=C[CH]C(O)S + hydroxyl radical, [OH]; 3.839
C-H: O=C[C](O)C(O)S + hydrogen atom, [H]; 3.488
C-C: formyl radical, [CH]=O + O[CH]C(O)S; 3.402
C-S: O=CC(O)[CH]O + sulfanyl radical, [SH]; 3.066
C-C: O=C[CH]O + O[CH]S; 2.825